## Isomers, calculated (gas phase, 298.15 K)

### C13H9NS (±3 kJ/mol)

isomer,ΔH relative to the lowest isomer listed (kJ/mol)
C=Cc1ccc(-c2ccc(C#N)cc2)s1,64
N#Cc1cc(-c2ccccc2)ccc1S,0

### C12H14N2O (±1 kJ/mol)

isomer,ΔH relative to the lowest isomer listed (kJ/mol)
CC(=O)N/C=C/C=C\c1ccc(N)cc1,9
CC(=O)N/C=C\C=C/c1ccc(N)cc1,5
CC(=O)N/C=C\C=C\c1ccc(N)cc1,1
CC(=O)N/C=C/C=C/c1ccc(N)cc1,0

### C10H12 (±0.8 kJ/mol)

isomer,ΔH relative to the lowest isomer listed (kJ/mol)
C#C[C@@H]1C[C@H]1/C=C\C1CC1,4
C#C[C@@H]1C[C@H]1/C=C/C1CC1,3
C#C[C@@H]1C[C@@H]1/C=C\C1CC1,1
C#C[C@@H]1C[C@@H]1/C=C/C1CC1,0